**Deprotonation enthalpies of CCC(C)OC(C)=O, calculated (gas phase, 298.15 K, from a machine-learned potential, ±0.5 kcal/mol)**

ion formed	atom	deprotonation enthalpy (kcal/mol)
[CH2-]C(=O)OC(C)CC	C	372.0